Computed electron affinities of radicals (gas phase, 298.15 K, ±2 kJ/mol):

radical: anion; electron affinity (kJ/mol)
O=C([CH]C(F)F)OP(=O)(O)O: O=C([CH-]C(F)F)OP(=O)(O)O; 365.5
[O]P(=O)(O)OC(=O)CC(F)F: O=C(CC(F)F)OP(=O)([O-])O; 488.6
[O]P(=O)(O)OC(=O)CC1CCC1: O=C(CC1CCC1)OP(=O)([O-])O; 452.3
[O]P(=O)(O)OC(=O)CCCO: O=C(CCCO)OP(=O)([O-])O; 479.7
O=C([CH]CCl)OP(=O)(O)O: O=C([CH-]CCl)OP(=O)(O)O; 336.2
[O]P(=O)(O)OC(=O)CCCl: O=C(CCCl)OP(=O)([O-])O; 474.2
[O]P(=O)(O)OC(=O)CCO: O=C(CCO)OP(=O)([O-])O; 481.7
[O]P(=O)(O)OC(=O)CF: O=C(CF)OP(=O)([O-])O; 484.3